**Heats of reaction (computed, gas phase, 298.15 K, ±0.6 kcal/mol)**

| reaction | ΔH (kcal/mol) | Gibbs energy of reaction (kcal/mol) |
| --- | --- | --- |
| Cc1ccnnn1 + ClCl → Cc1nnncc1Cl + Cl | -28.4 | -27.5 |
| Cc1ccnnn1 + O[N+](=O)[O-] → Cc1cc([N+](=O)[O-])nnn1 + O | -23.9 | -22.7 |